Electron affinities of radicals, computed (gas phase, 298.15 K, machine-learned potential, ±0.5 kcal/mol)

radical	anion	electron affinity (kcal/mol)
CNC1C[C](C(=O)OC)NC1N	CNC1C[C-](C(=O)OC)NC1N	22.1
C[N]C1CC(C(=O)OC)NC1N	C[N-]C1CC(C(=O)OC)NC1N	27.2
CNC1CC(C(=O)OC)[N]C1N	CNC1CC(C(=O)OC)[N-]C1N	32.1
CNC1CC(C(=O)OC)NC1[NH]	CNC1CC(C(=O)OC)NC1[NH-]	34.0
C[Si](C)(C)OC=C[S]	C[Si](C)(C)OC=C[S-]	44.2
C1CC([N]c2nnn[nH]2)C2NCOC2C1	C1CC([N-]c2nnn[nH]2)C2NCOC2C1	59.8
C1CC(NC2=NN=N[N]2)C2NCOC2C1	C1CC(Nc2nnn[n-]2)C2NCOC2C1	73.6